Bond strengths (calculated, isolated molecules, 298.15 K, machine-learned potential, ±0.5 kcal/mol)

C=CCC=CCSC

bond: radicals formed; bond dissociation enthalpy (kcal/mol)
C-S: [CH2]C=CCC=C + C[S]; 59.6
C-S: C=CCC=CC[S] + [CH3]; 74.9
C-H: C=C[CH]C=CCSC + [H]; 77.1
C-H: C=CCC=C[CH]SC + [H]; 82.9
C-C: [CH]=C + [CH2]C=CCSC; 85.6
C-C: [CH2]C=C + [CH]=CCSC; 86.7
C-H: [CH2]SCC=CCC=C + [H]; 93.9
C-C: [CH]=CCC=C + [CH2]SC; 94.7
C-H: C=[C]CC=CCSC + [H]; 107.9
C-H: C=CC[C]=CCSC + [H]; 109.0
C-H: C=CCC=[C]CSC + [H]; 109.9
C-H: [CH]=CCC=CCSC + [H]; 111.2

CCCC(=O)CBr

C-Br: [CH2]C(=O)CCC + [Br]; 62.9
C-C: CCC[C]=O + [CH2]Br; 81.2
C-C: [CH2]C + [CH2]C(=O)CBr; 83.3
C-C: [CH2]CC + O=[C]CBr; 83.7
C-C: [CH3] + [CH2]CC(=O)CBr; 90.0
C-H: CCCC(=O)[CH]Br + [H]; 91.2
C-H: CC[CH]C(=O)CBr + [H]; 91.4
C-H: C[CH]CC(=O)CBr + [H]; 99.2
C-H: [CH2]CCC(=O)CBr + [H]; 101.8

CCN(C)C(=O)COC

C-C: CCN(C)[C]=O + [CH2]OC; 80.4
C-O: [CH2]C(=O)N(C)CC + C[O]; 80.8
C-C: [CH3] + [CH2]N(C)C(=O)COC; 82.7
C-O: CCN(C)C(=O)C[O] + [CH3]; 83.8
C-N: CC[N]C(=O)COC + [CH3]; 89.0
C-N: [CH2]C + C[N]C(=O)COC; 89.8
C-H: CCN(C)C(=O)[CH]OC + [H]; 90.1
C-N: CC[N]C + COC[C]=O; 90.2
C-H: [CH2]N(CC)C(=O)COC + [H]; 92.4
C-H: C[CH]N(C)C(=O)COC + [H]; 93.4
C-H: [CH2]OCC(=O)N(C)CC + [H]; 96.7
C-H: [CH2]CN(C)C(=O)COC + [H]; 102.2

CC1CCCC(F)C1

C-C: [CH3] + FC1C[CH]CCC1; 89.2
C-H: C[C]1CCCC(F)C1 + [H]; 97.2
C-H: CC1CCC[C](F)C1 + [H]; 98.2
C-H: CC1C[CH]CC(F)C1 + [H]; 98.9
C-H: CC1[CH]CCC(F)C1 + [H]; 99.5
C-H: CC1CC[CH]C(F)C1 + [H]; 100.1
C-H: CC1[CH]C(F)CCC1 + [H]; 100.4
C-H: [CH2]C1CCCC(F)C1 + [H]; 101.9
C-F: CC1C[CH]CCC1 + [F]; 115.4

CC(=N)P(C)C

C-P: C[C]=N + C[P]C; 67.4
C-P: C[P]C(C)=N + [CH3]; 71.0
C-C: [CH3] + CP(C)[C]=N; 82.5
N-H: CC(=[N])P(C)C + [H]; 85.0
C-H: [CH2]C(=N)P(C)C + [H]; 92.2
C-H: [CH2]P(C)C(C)=N + [H]; 95.9

CC1(C(=O)O)CCSC1

C-C: [CH3] + O=C(O)[C]1CCSC1; 81.0
C-C: C[C]1CCSC1 + O=[C]O; 89.2
C-H: CC1(C(=O)O)[CH]SCC1 + [H]; 90.8
C-H: CC1(C(=O)O)C[CH]SC1 + [H]; 92.0
C-H: CC1(C(=O)O)[CH]CSC1 + [H]; 99.6
C-H: [CH2]C1(C(=O)O)CCSC1 + [H]; 102.3
C-O: CC1([C]=O)CCSC1 + [OH]; 108.9
O-H: CC1(C([O])=O)CCSC1 + [H]; 109.4

C#CCc1ccncn1

C-H: C#C[CH]c1ccncn1 + [H]; 81.9
C-C: C#C[CH2] + [c]1ccncn1; 88.2
C-H: C#CCc1c[c]ncn1 + [H]; 106.9
C-H: C#CCc1ccn[c]n1 + [H]; 108.8
C-C: [C]#C + [CH2]c1ccncn1; 114.8
C-H: C#CCc1[c]cncn1 + [H]; 114.9
C-H: [C]#CCc1ccncn1 + [H]; 133.6

N#CCCCCBr

C-Br: [CH2]CCCC#N + [Br]; 71.3
C-C: [CH2]C#N + [CH2]CCBr; 83.9
C-C: [CH2]CC#N + [CH2]CBr; 89.0
C-C: [CH2]CCC#N + [CH2]Br; 90.4
C-H: N#C[CH]CCCBr + [H]; 92.8
C-H: N#CCC[CH]CBr + [H]; 96.9
C-H: N#CCCC[CH]Br + [H]; 98.4
C-H: N#CC[CH]CCBr + [H]; 100.5
C-C: [C]#N + [CH2]CCCBr; 121.4